## Computed bonds broken and formed (gas phase, 298.15 K, bond dissociation enthalpies in kcal/mol, from a machine-learned potential, ±0.6 kcal/mol)

NC(=O)c1cc(Cc2ccccc2)[nH]n1 + F → NF + O=Cc1cc(Cc2ccccc2)[nH]n1
Broken: N-C in NC(=O)c1cc(Cc2ccccc2)[nH]n1 102.1, F-H in F 136.3
Formed: N-F in NF 69.7, C-H in O=Cc1cc(Cc2ccccc2)[nH]n1 92.1
ΔH = 238.4 - 161.8 = 76.6 kcal/mol